Calculated conformers of O=C(O)/C=C/C=C/F (isolated molecules, atoms numbered as in the SMILES, hydrogens last, from a machine-learned potential, ±0.004 eV):

conformer: shape, ΔE (eV)
1: O1-C2-O3-H9 0°; O1-C2-C4-C5 0°; C4-C5-C6-C7 180°, 0.000
2: O1-C2-O3-H9 0°; O1-C2-C4-C5 -180°; C4-C5-C6-C7 -180°, 0.020
3: O1-C2-O3-H9 0°; O1-C2-C4-C5 -1°; C4-C5-C6-C7 34°, 0.142
4: O1-C2-O3-H9 0°; O1-C2-C4-C5 179°; C4-C5-C6-C7 35°, 0.157
5: O1-C2-O3-H9 -180°; O1-C2-C4-C5 0°; C4-C5-C6-C7 -180°, 0.236